## Conformers, calculated (gas phase, atoms numbered as in the SMILES, hydrogens last, ±0.4 kJ/mol)

### C[Si](C)(C)[C@]12CCN[C@]1([C@@H](O)c1cccc3ccncc13)SCC2

conformer: shape, relative energy (kJ/mol)
1: C1-Si2-C5-C6 -38°; N8-C9-C10-O11 -60°; C9-C10-O11-H40 -59°; C9-C10-C12-C13 -76°, 0.00
2: C1-Si2-C5-C6 -38°; N8-C9-C10-O11 -177°; C9-C10-O11-H40 69°; C9-C10-C12-C13 -30°, 2.87
3: C1-Si2-C5-C6 -38°; N8-C9-C10-O11 -176°; C9-C10-O11-H40 166°; C9-C10-C12-C13 -78°, 5.58
4: C1-Si2-C5-C6 -40°; N8-C9-C10-O11 -147°; C9-C10-O11-H40 33°; C9-C10-C12-C13 111°, 5.83

### C[Si](C)(C)[C@]12CCN[C@@]1([C@H](O)c1cccc3ccncc13)SCC2

1: C1-Si2-C5-C6 -56°; N8-C9-C10-O11 178°; C9-C10-O11-H40 -44°; C9-C10-C12-C13 93°, 0.00
2: C1-Si2-C5-C6 -175°; N8-C9-C10-O11 -179°; C9-C10-O11-H40 -57°; C9-C10-C12-C13 22°, 8.19
3: C1-Si2-C5-C6 -180°; N8-C9-C10-O11 -176°; C9-C10-O11-H40 178°; C9-C10-C12-C13 90°, 13.61
4: C1-Si2-C5-C6 -170°; N8-C9-C10-O11 176°; C9-C10-O11-H40 -59°; C9-C10-C12-C13 14°, 21.48
5: C1-Si2-C5-C6 -63°; N8-C9-C10-O11 -176°; C9-C10-O11-H40 174°; C9-C10-C12-C13 -89°, 23.73

### C[Si](C)(C)[C@]12CCN[C@@]1([C@@H](O)c1cccc3ccncc13)SCC2

1: C1-Si2-C5-C6 63°; N8-C9-C10-O11 -47°; C9-C10-O11-H40 40°; C9-C10-C12-C13 -81°; hydrogen bond O11-H···N8 2.00 Å, 0.00
2: C1-Si2-C5-C6 52°; N8-C9-C10-O11 -48°; C9-C10-O11-H40 161°; C9-C10-C12-C13 -72°, 5.17
3: C1-Si2-C5-C6 170°; N8-C9-C10-O11 -49°; C9-C10-O11-H40 58°; C9-C10-C12-C13 -22°, 5.46
4: C1-Si2-C5-C6 180°; N8-C9-C10-O11 -55°; C9-C10-O11-H40 165°; C9-C10-C12-C13 -77°, 10.24
5: C1-Si2-C5-C6 -57°; N8-C9-C10-O11 -44°; C9-C10-O11-H40 33°; C9-C10-C12-C13 103°; hydrogen bond O11-H···N8 2.00 Å, 10.97

### C[Si](C)(C)[C@]12CCN[C@H]1CC[C@@H](C#N)CC2

1: C1-Si2-C5-C6 -71°, 0.00
2: C1-Si2-C5-C6 177°, 9.52
3: C1-Si2-C5-C6 162°, 16.16
4: C1-Si2-C5-C6 163°, 16.50
5: C1-Si2-C5-C6 165°, 19.13

### C[Si](C)(C)[C@]12CCN[C@@H]1CC[C@H](C#N)CC2

1: C1-Si2-C5-C6 167°, 0.00
2: C1-Si2-C5-C6 -78°, 4.91
3: C1-Si2-C5-C6 -87°, 7.64

### C[Si](C)(C)[C@]12CCNC[C@H]1CO[C@H](C(F)(F)F)O2

1: C1-Si2-C5-C6 -172°; O12-C13-C14-F15 -179°, 0.00
2: C1-Si2-C5-C6 -165°; O12-C13-C14-F15 58°, 2.60
3: C1-Si2-C5-C6 67°; O12-C13-C14-F15 -64°, 7.46
4: C1-Si2-C5-C6 60°; O12-C13-C14-F15 175°, 12.30
5: C1-Si2-C5-C6 -82°; O12-C13-C14-F15 -63°, 14.02